Conformers (computed, gas phase, atoms numbered as in the SMILES, hydrogens last, from a machine-learned potential, ±0.1 kcal/mol):

O=[N+]([O-])c1ccnnc1NO

| conformer | shape | ΔE (kcal/mol) |
| --- | --- | --- |
| 1 | O1-N2-C4-C5 -175°; N8-C9-N10-O11 12°; C9-N10-O11-H15 -9°; hydrogen bond N10-H···O1 2.04 Å; hydrogen bond O11-H···N8 1.91 Å | 0.00 |
| 2 | O1-N2-C4-C5 143°; N8-C9-N10-O11 137°; C9-N10-O11-H15 110°; hydrogen bond O11-H···O1 2.20 Å | 2.10 |

O=[N+]([O-])c1ccoc1/N=C/[C@@H]1CCCCc2nncnc21

| conformer | shape | ΔE (kcal/mol) |
| --- | --- | --- |
| 1 | O1-N2-C4-C5 173°; O7-C8-N9-C10 -11°; N9-C10-C11-C12 -8° | 0.00 |
| 2 | O1-N2-C4-C5 -3°; O7-C8-N9-C10 -5°; N9-C10-C11-C12 -113° | 0.45 |
| 3 | O1-N2-C4-C5 -176°; O7-C8-N9-C10 -133°; N9-C10-C11-C12 -102° | 0.78 |
| 4 | O1-N2-C4-C5 -167°; O7-C8-N9-C10 16°; N9-C10-C11-C12 -16° | 2.21 |
| 5 | O1-N2-C4-C5 7°; O7-C8-N9-C10 1°; N9-C10-C11-C12 -110° | 3.11 |